# Geometry, calculated (isolated molecules, Å, at the energy minimum)

20
C6H11NO2
H -1.0168 1.2710 0.9926
C 0.2046 2.8168 0.1821
H -0.4499 -4.6346 0.5779
H 1.2680 -1.5470 -1.3496
H -0.2587 -1.1002 1.2961
O -1.0382 1.2298 -1.0663
C 0.0353 3.7093 -0.7892
H 0.4603 4.6990 -0.7087
H 0.1587 -3.3285 1.6237
O 0.4360 -3.1315 -0.4190
C 0.3330 -0.8674 0.4217
H 1.4431 0.6123 -0.3948
C -0.3404 -3.5606 0.6804
H -1.2496 0.2934 -1.1209
H -0.5310 3.4642 -1.6746
H 0.7709 3.0580 1.0724
N 0.7524 0.4816 0.3345
C 0.6821 -1.7984 -0.4758
H -1.3250 -3.0882 0.6700
C -0.3348 1.4210 0.1474

Structure: C=C[C@@H](O)N/C=C/OC